**Isomers (computed, isolated molecules, 298.15 K)**

**C7H14N2O (±0.009 eV)**

isomer: enthalpy above the lowest of these (eV)
CC(=O)N[C@H]1CC[C@H]1CN: 0.046
CC(=O)N[C@H]1CC[C@@H]1CN: 0.000

**C11H8BrF3 (±0.03 eV)**

FC(F)(F)c1ccc(CC=C=CBr)cc1: 0.674
C#CC[C@H](Br)c1ccc(C(F)(F)F)cc1: 0.636
C=C(/C=C/Br)c1ccc(C(F)(F)F)cc1: 0.000